**Computed bond dissociation enthalpies of COC(=O)C1CCC(=O)C(S)C1 (gas phase, 298.15 K, ±2 kJ/mol)**

bond	radicals formed	bond dissociation enthalpy (kJ/mol)
C-O	methyl radical, [CH3] + [O]C(=O)C1CCC(=O)C(S)C1	367.5
C-O	methoxy radical, C[O] + O=[C]C1CCC(=O)C(S)C1	419.9
C-C	CO[C]=O + O=C1CC[CH]CC1S	385.9
C-S	COC(=O)C1C[CH]C(=O)CC1 + sulfanyl radical, [SH]	275.4
C-H	[CH2]OC(=O)C1CCC(=O)C(S)C1 + hydrogen atom, [H]	416.6
C-H	COC(=O)[C]1CCC(=O)C(S)C1 + hydrogen atom, [H]	383.4
C-H	COC(=O)C1[CH]CC(=O)C(S)C1 + hydrogen atom, [H]	415.9
C-H	COC(=O)C1C[CH]C(=O)C(S)C1 + hydrogen atom, [H]	382.7
C-H	COC(=O)C1CCC(=O)[C](S)C1 + hydrogen atom, [H]	333.5
S-H	COC(=O)C1CCC(=O)C([S])C1 + hydrogen atom, [H]	366.6
C-H	COC(=O)C1[CH]C(S)C(=O)CC1 + hydrogen atom, [H]	413.6